Isomers of C17H29F2N3O2 (computed, gas phase, 298.15 K, from a machine-learned potential, ±0.04 eV):

isomer,ΔH relative to the lowest isomer listed (eV)
C[C@@H]1C[C@H](C(N)=O)[C@@H](C(F)F)[C@@H]2N[C@@H](O[C@@H]3CCCNC3)CC[C@H]21,0.000
CN([C@@H]1OCNCC[C@@H]2CCO[C@H]21)[C@@]12CCC[C@@H](C(F)F)[C@@H]1NC2,3.130